Isomers (computed, isolated molecules, 298.15 K)

**C11H14O (±2 kJ/mol)**

isomer: ΔH relative to the lowest isomer listed (kJ/mol)
c1ccc(OCCC2CC2)cc1: 138.0
COC/C=C/c1cccc(C)c1: 111.4
CC/C=C/c1ccc(OC)cc1: 98.9
C[C@@H](CC=O)Cc1ccccc1: 30.2
O[C@@H]1CC[C@H](c2ccccc2)C1: 16.4
CCC(=O)Cc1ccc(C)cc1: 0.0

**C8H8O3 (±0.9 kJ/mol)**

C#C/C=C/O[C@@H](C=C)C(=O)O: 1.3
C#C/C=C\O[C@@H](C=C)C(=O)O: 0.0

**C14H10OS (±3 kJ/mol)**

c1cc(-c2ccco2)cc(-c2cccs2)c1: 38.4
c1coc(-c2ccc(-c3cccs3)cc2)c1: 37.8
c1csc(Oc2cccc3ccccc23)c1: 29.7
Sc1cc2ccc(-c3ccccc3)cc2o1: 0.0

**C12H13N7OS (±4 kJ/mol)**

CN(C)[C@@](O)(C#Cc1nnc2c(n1)CCC2)c1nnsn1: 181.1
COc1cc(CNc2ccnnc2)sc1Nc1nc[nH]n1: 0.0

**C8H18FN3O (±1 kJ/mol)**

CN(NC(C)(C)C)[C@@H]1CNO[C@H]1F: 2.1
CN(NC(C)(C)C)[C@@H]1CNO[C@@H]1F: 0.0

**C8H12O3S (±0.9 kJ/mol)**

C=CO[C@@H](/C=C\C(C)=O)[S@](C)=O: 4.2
C=CO[C@@H](/C=C\C(C)=O)[S@@](C)=O: 3.1
C=CO[C@@H](/C=C/C(C)=O)[S@@](C)=O: 2.8
C=CO[C@@H](/C=C/C(C)=O)[S@](C)=O: 0.0